Calculated electron affinities of radicals (isolated molecules, 298.15 K, from a machine-learned potential, ±2 kJ/mol)

radical,anion,electron affinity (kJ/mol)
[NH]C1CC(=O)N(C2CC2)C1,[NH-]C1CC(=O)N(C2CC2)C1,129
[NH]CC1CC(=O)N(C(N)=O)C1,[NH-]CC1CC(=O)N(C(N)=O)C1,137
[NH]CC1CC(=O)N(C(F)(F)F)C1,[NH-]CC1CC(=O)N(C(F)(F)F)C1,144
[NH]C1CC(=O)N(S)C1,[NH-]C1CC(=O)N(S)C1,145
[NH]CC1CC(=O)N(C(=O)O)C1,[NH-]CC1CC(=O)N(C(=O)O)C1,158
NC1[CH]C(=O)N(C2CC2)C1,NC1[CH-]C(=O)N(C2CC2)C1,169
[NH]C1CC(=O)N(C(=O)O)C1,[NH-]C1CC(=O)N(C(=O)O)C1,180
[NH]C1CC(=O)N([N+](=O)[O-])C1,[NH-]C1CC(=O)N([N+](=O)[O-])C1,184
NC1[CH]C(=O)N(S)C1,NC1[CH-]C(=O)N(S)C1,197
NC(=O)N1CC[CH]C1=O,NC(=O)N1CC[CH-]C1=O,201
NC1CC(=O)N([S])C1,NC1CC(=O)N([S-])C1,206
NCC1[CH]C(=O)N(C(F)(F)F)C1,NCC1[CH-]C(=O)N(C(F)(F)F)C1,223
NCC1[CH]C(=O)N(C(N)=O)C1,NCC1[CH-]C(=O)N(C(N)=O)C1,224
NC1[CH]C(=O)N([N+](=O)[O-])C1,NC1[CH-]C(=O)N([N+](=O)[O-])C1,256
NCC1[CH]C(=O)N(C(=O)O)C1,NCC1[CH-]C(=O)N(C(=O)O)C1,265
NC1[CH]C(=O)N(C(=O)O)C1,NC1[CH-]C(=O)N(C(=O)O)C1,269
[NH]C(=O)N1CCCC1=O,[NH-]C(=O)N1CCCC1=O,288
[NH]C(=O)N1CC(CN)CC1=O,[NH-]C(=O)N1CC(CN)CC1=O,293
NCC1CC(=O)N(C([O])=O)C1,NCC1CC(=O)N(C(=O)[O-])C1,367
NC1CC(=O)N(C([O])=O)C1,NC1CC(=O)N(C(=O)[O-])C1,368